**Calculated enthalpies of homolysis (isolated molecules, 298.15 K, machine-learned potential, ±1.9 kJ/mol)**

CSC1CCCCC1S:

bond	radicals formed	enthalpy of homolysis (kJ/mol)
C-H	CSC1CC[CH]CC1S + [H]	414.9
C-H	CSC1C[CH]CCC1S + [H]	413.5
C-H	CSC1[CH]CCCC1S + [H]	412.4
C-H	CSC1CCC[CH]C1S + [H]	412.1
C-H	[CH2]SC1CCCCC1S + [H]	392.1
C-H	CSC1CCCC[C]1S + [H]	382.9
C-H	CS[C]1CCCCC1S + [H]	378.5
S-H	CSC1CCCCC1[S] + [H]	363.9
C-S	CSC1[CH]CCCC1 + [SH]	310.4
C-S	[CH3] + [S]C1CCCCC1S	305.0
C-S	C[S] + SC1[CH]CCCC1	300.2

FC1CCCCC1Br:

bond	radicals formed	enthalpy of homolysis (kJ/mol)
C-F	[F] + BrC1[CH]CCCC1	463.5
C-H	FC1[CH]CCCC1Br + [H]	419.4
C-H	FC1CC[CH]CC1Br + [H]	417.1
C-H	FC1C[CH]CCC1Br + [H]	416.3
C-H	FC1CCCC[C]1Br + [H]	409.5
C-H	FC1CCC[CH]C1Br + [H]	403.0
C-H	F[C]1CCCCC1Br + [H]	396.5
C-Br	FC1[CH]CCCC1 + [Br]	299.3

FC1CCCCC1Cl:

bond	radicals formed	enthalpy of homolysis (kJ/mol)
C-F	[F] + ClC1[CH]CCCC1	470.6
C-H	FC1[CH]CCCC1Cl + [H]	418.1
C-H	FC1C[CH]CCC1Cl + [H]	415.9
C-H	FC1CC[CH]CC1Cl + [H]	415.5
C-H	FC1CCC[CH]C1Cl + [H]	410.1
C-H	F[C]1CCCCC1Cl + [H]	403.4
C-H	FC1CCCC[C]1Cl + [H]	403.3
C-Cl	FC1[CH]CCCC1 + [Cl]	356.0

FC1CCCCC1F:

bond	radicals formed	enthalpy of homolysis (kJ/mol)
C-F	[F] + FC1[CH]CCCC1	478.1
C-H	FC1[CH]CCCC1F + [H]	419.7
C-H	FC1C[CH]CCC1F + [H]	416.0
C-H	F[C]1CCCCC1F + [H]	411.2

FC1CCCCC1S:

bond	radicals formed	enthalpy of homolysis (kJ/mol)
C-F	[F] + SC1[CH]CCCC1	480.1
C-H	FC1[CH]CCCC1S + [H]	419.8
C-H	FC1CC[CH]CC1S + [H]	415.8
C-H	FC1C[CH]CCC1S + [H]	415.3
C-H	FC1CCC[CH]C1S + [H]	415.3
C-H	F[C]1CCCCC1S + [H]	408.5
C-H	FC1CCCC[C]1S + [H]	391.8
S-H	FC1CCCCC1[S] + [H]	368.2
C-S	FC1[CH]CCCC1 + [SH]	316.4

N#CC1CCCCC1F:

bond	radicals formed	enthalpy of homolysis (kJ/mol)
C-C	[C]#N + FC1[CH]CCCC1	502.0
C-F	N#CC1[CH]CCCC1 + [F]	481.6
C-H	N#CC1[CH]CCCC1F + [H]	422.3
C-H	N#CC1CCC[CH]C1F + [H]	420.4
C-H	N#CC1C[CH]CCC1F + [H]	417.4
C-H	N#CC1CC[CH]CC1F + [H]	417.1
C-H	N#CC1CCCC[C]1F + [H]	416.4
C-H	N#C[C]1CCCCC1F + [H]	386.0